Calculated proton affinities (isolated molecules, 298.15 K, ±0.02 eV):

C=CCSCCl

ion formed: atom, proton affinity (eV)
- C=CC[SH+]CCl: S, 8.356

C=NC(=O)CNC(C)=O

- C=[NH+]C(=O)CNC(C)=O: N, 9.434
- C=NC(=O)CNC(C)=[OH+]: O, 9.361